Calculated bond strengths (isolated molecules, 298.15 K, ±0.02 eV)

CC(C)c1nnsn1:

bond	radicals formed	bond dissociation enthalpy (eV)
C-C	[CH3] + C[CH]c1nnsn1	3.390
C-C	C[CH]C + [c]1nnsn1	4.715
C-H	[CH2]C(C)c1nnsn1 + [H]	4.446
C-H	C[C](C)c1nnsn1 + [H]	3.730

C=Cc1ccc(NC(C)=O)o1:

bond	radicals formed	bond dissociation enthalpy (eV)
C-C	[CH]=C + CC(=O)Nc1cc[c]o1	5.528
C-N	C=Cc1cc[c]o1 + CC([NH])=O	5.103
C-N	C=Cc1ccc([NH])o1 + C[C]=O	2.949
C-C	C=Cc1ccc(N[C]=O)o1 + [CH3]	3.880
C-H	[CH]=Cc1ccc(NC(C)=O)o1 + [H]	4.882
C-H	C=[C]c1ccc(NC(C)=O)o1 + [H]	4.500
C-H	C=Cc1[c]cc(NC(C)=O)o1 + [H]	5.195
C-H	C=Cc1c[c]c(NC(C)=O)o1 + [H]	5.278
N-H	C=Cc1ccc([N]C(C)=O)o1 + [H]	3.561
C-H	[CH2]C(=O)Nc1ccc(C=C)o1 + [H]	4.226